Computed geometry and vibrations (isolated molecules, Å, at the energy minimum)

O=C(O)[C@H]1CC[C@H]2C[C@H](Oc3ccsc3)N[C@@H]2C1, C13H17NO3S:

35
O=C(O)[C@H]1CC[C@H]2C[C@H](Oc3ccsc3)N[C@@H]2C1 C13H17NO3S
O 1.44 0.60 4.23
C 0.60 1.20 3.61
O -0.65 1.37 4.09
C 0.79 1.88 2.28
C 2.19 1.60 1.72
C 2.36 0.17 1.20
C 1.25 -0.13 0.21
C 1.09 -1.52 -0.38
C -0.34 -1.47 -0.92
O -0.23 -1.08 -2.29
C -1.38 -1.07 -3.00
C -1.34 -0.66 -4.37
C -2.57 -0.74 -4.96
S -3.77 -1.29 -3.88
C -2.63 -1.44 -2.60
N -1.02 -0.46 -0.14
C -0.11 0.06 0.87
C -0.32 1.50 1.29
H -0.66 0.93 4.96
H 0.70 2.95 2.49
H 2.37 2.30 0.90
H 2.94 1.81 2.49
H 3.34 0.07 0.72
H 2.33 -0.54 2.03
H 1.30 0.59 -0.62
H 1.80 -1.77 -1.16
H 1.15 -2.27 0.42
H -0.85 -2.43 -0.90
H -0.44 -0.34 -4.86
H -2.83 -0.49 -5.97
H -2.96 -1.78 -1.63
H -1.91 -0.77 0.23
H -0.12 -0.57 1.78
H -0.25 2.13 0.40
H -1.30 1.65 1.74

Harmonic vibrations (cm^-1): 28, 38, 44, 52, 77, 100, 144, 208, 253, 263, 287, 327, 337, 368, 389, 429, 458, 462, 508, 522, 552, 562, 590, 603, 626, 638, 653, 671, 698, 743, 762, 806, 823, 846, 857, 879, 888, 890, 896, 910, 958, 966, 970, 990, 1021, 1054, 1074, 1090, 1103, 1115, 1128, 1131, 1148, 1169, 1191, 1197, 1210, 1238, 1252, 1266, 1288, 1300, 1315, 1318, 1345, 1356, 1361, 1372, 1382, 1397, 1409, 1416, 1433, 1443, 1462, 1463, 1483, 1490, 1501, 1506, 1592, 1807, 2925, 3015, 3035, 3037, 3043, 3046, 3053, 3058, 3090, 3106, 3112, 3132, 3229, 3258, 3267, 3587, 3768
Zero-point energy: 764 kJ/mol
Entropy at 298.15 K (vibrations below 60 cm^-1 counted as 60): 531.6 J/(mol K)
Rotational constants (GHz): 1.000, 0.162, 0.151

O=C(O)[C@H]1CC[C@H]2C[C@@H](Oc3ccsc3)N[C@H]2C1, C13H17NO3S:

35
O=C(O)[C@H]1CC[C@H]2C[C@@H](Oc3ccsc3)N[C@H]2C1 C13H17NO3S
O 2.67 1.42 -2.60
C 2.92 0.41 -1.98
O 3.56 -0.64 -2.54
C 2.56 0.15 -0.54
C 2.13 1.42 0.17
C 1.83 1.13 1.63
C 0.83 -0.00 1.83
C -0.64 0.34 1.52
C -1.26 -0.99 1.05
O -1.73 -0.90 -0.31
C -2.89 -0.24 -0.50
C -3.48 -0.22 -1.80
C -4.65 0.48 -1.82
S -5.04 1.13 -0.29
C -3.63 0.46 0.43
N -0.19 -1.94 1.13
C 1.08 -1.24 0.97
C 1.43 -0.89 -0.48
H 3.73 -0.39 -3.46
H 3.45 -0.27 -0.06
H 2.90 2.18 0.09
H 1.25 1.82 -0.34
H 1.47 2.03 2.13
H 2.77 0.85 2.13
H 0.87 -0.33 2.87
H -0.72 1.06 0.70
H -1.15 0.76 2.38
H -2.12 -1.31 1.65
H -3.04 -0.72 -2.65
H -5.30 0.65 -2.66
H -3.42 0.63 1.47
H -0.33 -2.72 0.50
H 1.88 -1.85 1.39
H 0.55 -0.48 -0.98
H 1.71 -1.80 -1.02

Harmonic vibrations (cm^-1): 26, 34, 46, 56, 97, 110, 154, 176, 206, 260, 283, 315, 345, 359, 376, 412, 423, 463, 492, 505, 582, 588, 604, 619, 637, 656, 659, 662, 723, 757, 766, 803, 818, 838, 849, 876, 890, 895, 901, 936, 946, 968, 972, 996, 1009, 1041, 1067, 1080, 1091, 1121, 1126, 1136, 1158, 1179, 1199, 1205, 1221, 1248, 1267, 1271, 1280, 1293, 1301, 1324, 1352, 1358, 1368, 1378, 1381, 1389, 1401, 1408, 1430, 1443, 1458, 1466, 1488, 1494, 1497, 1513, 1589, 1813, 3023, 3026, 3040, 3043, 3048, 3050, 3058, 3063, 3072, 3098, 3102, 3114, 3228, 3257, 3266, 3561, 3768
Zero-point energy: 764 kJ/mol
Entropy at 298.15 K (vibrations below 60 cm^-1 counted as 60): 532.0 J/(mol K)
Rotational constants (GHz): 0.639, 0.203, 0.181

O=C(O)[C@H]1CC[C@H]2C[C@@H](Oc3ccsc3)N[C@@H]2C1, C13H17NO3S:

35
O=C(O)[C@H]1CC[C@H]2C[C@@H](Oc3ccsc3)N[C@@H]2C1 C13H17NO3S
O 0.23 3.33 2.14
C 0.59 3.17 1.00
O -0.08 3.71 -0.04
C 1.82 2.41 0.56
C 2.44 1.66 1.74
C 1.63 0.43 2.16
C 1.38 -0.44 0.95
C 0.50 -1.68 1.07
C -0.14 -1.83 -0.32
O -1.57 -1.76 -0.12
C -2.32 -2.02 -1.22
C -3.74 -1.94 -1.12
C -4.34 -2.23 -2.31
S -3.21 -2.60 -3.54
C -1.89 -2.36 -2.48
N 0.38 -0.72 -1.09
C 0.66 0.34 -0.14
C 1.52 1.48 -0.64
H -0.82 4.20 0.34
H 2.52 3.18 0.22
H 3.44 1.33 1.43
H 2.56 2.34 2.58
H 0.68 0.74 2.60
H 2.18 -0.12 2.94
H 2.35 -0.74 0.53
H 1.04 -2.58 1.37
H -0.30 -1.52 1.79
H 0.07 -2.78 -0.81
H -4.25 -1.69 -0.21
H -5.40 -2.26 -2.52
H -0.88 -2.49 -2.84
H -0.25 -0.45 -1.84
H -0.27 0.75 0.29
H 1.02 2.04 -1.43
H 2.45 1.08 -1.03

Harmonic vibrations (cm^-1): 20, 40, 55, 59, 76, 137, 150, 189, 240, 274, 291, 327, 341, 357, 392, 431, 461, 465, 503, 532, 560, 582, 596, 601, 641, 666, 671, 682, 704, 742, 773, 808, 821, 850, 851, 878, 887, 893, 896, 917, 960, 963, 970, 999, 1007, 1074, 1089, 1092, 1103, 1117, 1130, 1141, 1150, 1170, 1194, 1197, 1214, 1238, 1255, 1266, 1290, 1301, 1315, 1320, 1342, 1354, 1356, 1377, 1380, 1392, 1406, 1413, 1429, 1441, 1459, 1467, 1483, 1495, 1501, 1506, 1586, 1808, 2930, 3013, 3033, 3041, 3042, 3053, 3060, 3068, 3087, 3106, 3110, 3126, 3229, 3253, 3257, 3538, 3769
Zero-point energy: 765 kJ/mol
Entropy at 298.15 K (vibrations below 60 cm^-1 counted as 60): 528.7 J/(mol K)
Rotational constants (GHz): 0.783, 0.183, 0.169

O=C(O)[C@H]1CC[C@H]2CCCC[C@@H]2C1, C11H18O2:

31
O=C(O)[C@H]1CC[C@H]2CCCC[C@@H]2C1 C11H18O2
O 0.90 2.56 2.21
C 1.64 1.92 1.51
O 2.51 2.52 0.66
C 1.76 0.42 1.48
C 0.70 -0.25 2.35
C -0.70 -0.16 1.73
C -0.73 -0.68 0.30
C -2.12 -0.55 -0.31
C -2.16 -1.06 -1.75
C -1.12 -0.34 -2.61
C 0.27 -0.47 -2.00
C 0.31 0.03 -0.56
C 1.70 -0.12 0.04
H 2.38 3.47 0.78
H 2.75 0.21 1.88
H 0.70 0.20 3.34
H 0.97 -1.30 2.46
H -1.41 -0.71 2.35
H -1.02 0.89 1.73
H -0.46 -1.75 0.32
H -2.84 -1.10 0.30
H -2.42 0.50 -0.29
H -1.95 -2.13 -1.76
H -3.16 -0.92 -2.17
H -1.38 0.72 -2.67
H -1.13 -0.73 -3.62
H 0.57 -1.53 -2.01
H 1.00 0.07 -2.60
H 0.05 1.10 -0.57
H 2.45 0.38 -0.58
H 1.96 -1.18 0.07

Harmonic vibrations (cm^-1): 40, 69, 97, 165, 208, 277, 293, 314, 342, 358, 391, 409, 455, 484, 492, 543, 569, 588, 663, 745, 769, 824, 837, 854, 865, 887, 915, 925, 958, 994, 1002, 1018, 1051, 1074, 1078, 1105, 1120, 1141, 1149, 1164, 1173, 1182, 1214, 1237, 1265, 1288, 1292, 1303, 1318, 1330, 1340, 1344, 1367, 1375, 1380, 1383, 1390, 1394, 1404, 1406, 1422, 1481, 1488, 1489, 1493, 1498, 1502, 1507, 1807, 2961, 2974, 3007, 3010, 3017, 3021, 3026, 3030, 3033, 3041, 3062, 3062, 3073, 3077, 3079, 3095, 3099, 3772
Zero-point energy: 734 kJ/mol
Entropy at 298.15 K (vibrations below 60 cm^-1 counted as 60): 440.0 J/(mol K)
Rotational constants (GHz): 1.414, 0.545, 0.475

O=C(O)[C@H]1CC[C@@H]2CCCC[C@@H]2C1, C11H18O2:

31
O=C(O)[C@H]1CC[C@@H]2CCCC[C@@H]2C1 C11H18O2
O -2.77 3.22 -0.02
C -2.55 2.21 0.60
O -3.15 1.95 1.78
C -1.59 1.12 0.21
C -1.17 1.24 -1.25
C -0.16 0.16 -1.62
C 1.07 0.22 -0.71
C 2.11 -0.84 -1.07
C 1.67 -2.25 -0.69
C 1.32 -2.32 0.80
C 0.24 -1.30 1.14
C 0.68 0.12 0.77
C -0.36 1.18 1.13
H -3.72 2.71 1.96
H -2.10 0.17 0.37
H -2.05 1.19 -1.90
H -0.73 2.23 -1.40
H -0.64 -0.82 -1.55
H 0.15 0.28 -2.66
H 1.53 1.20 -0.87
H 2.34 -0.79 -2.14
H 3.04 -0.61 -0.54
H 0.81 -2.55 -1.28
H 2.47 -2.96 -0.92
H 0.99 -3.32 1.07
H 2.22 -2.11 1.39
H 0.02 -1.33 2.21
H -0.68 -1.56 0.62
H 1.58 0.34 1.36
H 0.09 2.17 1.04
H -0.67 1.06 2.17

Harmonic vibrations (cm^-1): 35, 75, 141, 146, 196, 218, 276, 296, 322, 356, 372, 425, 452, 492, 510, 595, 602, 607, 665, 740, 767, 810, 823, 864, 869, 888, 912, 933, 961, 992, 999, 1025, 1043, 1065, 1069, 1098, 1110, 1132, 1133, 1151, 1172, 1182, 1238, 1260, 1269, 1278, 1287, 1304, 1324, 1329, 1339, 1351, 1367, 1369, 1376, 1382, 1387, 1391, 1412, 1416, 1429, 1486, 1489, 1490, 1496, 1500, 1506, 1512, 1811, 2994, 3002, 3017, 3018, 3023, 3024, 3029, 3034, 3041, 3049, 3064, 3067, 3073, 3075, 3082, 3083, 3094, 3772
Zero-point energy: 735 kJ/mol
Entropy at 298.15 K (vibrations below 60 cm^-1 counted as 60): 440.0 J/(mol K)
Rotational constants (GHz): 1.798, 0.466, 0.409

O=C(O)[C@H]1CC[C@H]2CNC[C@]2(C(F)(F)F)C1, C10H14F3NO2:

30
O=C(O)[C@H]1CC[C@H]2CNC[C@]2(C(F)(F)F)C1 C10H14F3NO2
O 1.71 -0.25 -3.03
C 0.80 0.42 -2.61
O 0.74 1.75 -2.82
C -0.43 -0.11 -1.91
C -0.26 -1.58 -1.51
C 0.45 -1.78 -0.17
C -0.28 -0.94 0.86
C 0.01 -1.05 2.35
N -0.70 0.12 2.92
C -1.07 1.03 1.82
C -0.28 0.57 0.58
C 1.07 1.26 0.62
F 0.94 2.57 0.37
F 1.94 0.78 -0.29
F 1.69 1.17 1.81
C -0.96 0.80 -0.77
H 1.54 1.98 -3.30
H -1.19 -0.06 -2.70
H 0.27 -2.10 -2.31
H -1.25 -2.02 -1.43
H 0.41 -2.83 0.10
H 1.51 -1.50 -0.24
H -1.34 -1.21 0.76
H 1.09 -1.02 2.55
H -0.38 -1.98 2.76
H -0.10 0.60 3.57
H -0.88 2.07 2.10
H -2.14 0.94 1.60
H -0.92 1.84 -1.07
H -2.02 0.55 -0.63

Harmonic vibrations (cm^-1): 57, 75, 91, 115, 161, 181, 212, 237, 267, 279, 327, 335, 362, 388, 433, 457, 487, 529, 547, 570, 578, 587, 609, 663, 701, 732, 751, 781, 820, 865, 870, 903, 939, 968, 979, 996, 1045, 1087, 1107, 1110, 1126, 1133, 1152, 1156, 1179, 1188, 1199, 1213, 1221, 1239, 1252, 1268, 1314, 1316, 1332, 1349, 1358, 1370, 1382, 1395, 1410, 1421, 1433, 1460, 1485, 1496, 1512, 1522, 1539, 1815, 2977, 3020, 3034, 3038, 3044, 3053, 3056, 3085, 3108, 3112, 3120, 3124, 3582, 3776
Zero-point energy: 643 kJ/mol
Entropy at 298.15 K (vibrations below 60 cm^-1 counted as 60): 480.5 J/(mol K)
Rotational constants (GHz): 0.882, 0.502, 0.417